Isomers (calculated, isolated molecules, 298.15 K)

**C9H13NO3 (±1 kJ/mol)**

isomer	ΔH relative to the lowest isomer listed (kJ/mol)
C=CCC(=O)/C=C/[C@@H](O)NC(C)=O	1
C=CCC(=O)/C=C\[C@@H](O)NC(C)=O	0

**C4H6N2O4 (±1.9 kJ/mol)**

isomer	ΔH relative to the lowest isomer listed (kJ/mol)
CC(=O)N[C@@H]1O[C@@H]1[N+](=O)[O-]	40
COC(=O)C(=N)C[N+](=O)[O-]	0

**C8H11NO (±0.8 kJ/mol)**

isomer	ΔH relative to the lowest isomer listed (kJ/mol)
CC#CC/C(=N/C)C(C)=O	16
CC#CC/C(=N\C)C(C)=O	0

**C10H13NO (±2 kJ/mol)**

isomer	ΔH relative to the lowest isomer listed (kJ/mol)
CC(C)c1ccc(/C=N/O)cc1	107
COc1ccc(CC(C)=N)cc1	36
Nc1ccc([C@@H]2CCCO2)cc1	0

**C13H11Cl (±1 kJ/mol)**

isomer	ΔH relative to the lowest isomer listed (kJ/mol)
C#C/C=C/[C@@H]1C[C@@H]1c1ccc(Cl)cc1	3
C#C/C=C/[C@@H]1C[C@H]1c1ccc(Cl)cc1	2
C#C/C=C\[C@@H]1C[C@@H]1c1ccc(Cl)cc1	0
C#C/C=C\[C@@H]1C[C@H]1c1ccc(Cl)cc1	0

**C10H11N (±0.9 kJ/mol)**

isomer	ΔH relative to the lowest isomer listed (kJ/mol)
C=C(N)/C=C\c1ccccc1	18
C=C(N)/C=C/c1ccccc1	0